Calculated reaction energies (isolated molecules, 298.15 K, ±0.03 eV)

reaction	type	ΔH (eV)	ΔG (eV)
COC(=O)C1CCCCC1Br → COC(=O)C1=CCCCC1 + Br	loss of hydrogen bromide	0.660	0.174
COC(=O)C1CCCCC1Br + N → COC(=O)C1CCCCC1N + Br	exchange of bromine for amino	0.170	0.201
COC(=O)C1CCCCC1Br + O → CO + O=C(O)C1CCCCC1Br	hydrolysis of the C(=O)-O bond	0.234	0.177
COC(=O)C1CCCCC1Br + Cl → COC(=O)C1CCCCC1Cl + Br	exchange of bromine for chlorine	0.084	0.082
CC(C)(C)COC(=O)C(N)c1ccccc1 + C → CC + CC(C)COC(=O)C(N)c1ccccc1	exchange of groups with methane	0.257	0.177
CC(C)(C)COC(=O)C(N)c1ccccc1 + ClCl → CC(C)(CCl)COC(=O)C(N)c1ccccc1 + Cl	chlorination of a saturated carbon	-1.245	-1.210
CC(C)(C)COC(=O)C(N)c1ccccc1 + ClCl → CC(C)(C)COC(=O)C(N)c1ccccc1Cl + Cl	chlorination of the aromatic ring	-1.251	-1.225
CC(C)(C)COC(=O)C(N)c1ccccc1 + ClCl → CC(C)(C)COC(=O)C(N)(Cl)c1ccccc1 + Cl	chlorination of a saturated carbon	-1.363	-1.333
CC1(c2ccco2)OCCO1 + ClCl → CC1(c2cc(Cl)co2)OCCO1 + Cl	chlorination of the aromatic ring	-1.133	-1.110
CC1(c2ccco2)OCCO1 + O[N+](=O)[O-] → CC1(c2cc([N+](=O)[O-])co2)OCCO1 + O	nitration of the aromatic ring with nitric acid	-1.189	-1.126
CC1(c2ccco2)OCCO1 + O[N+](=O)[O-] → CC1(c2ccc([N+](=O)[O-])o2)OCCO1 + O	nitration of the aromatic ring with nitric acid	-1.115	-1.048
CC1(c2ccco2)OCCO1 + ClCl → CC1(c2ccco2)OCC(Cl)O1 + Cl	chlorination of a saturated carbon	-1.425	-1.386
COCCOC=COC(F)(F)F + [H][H] → COCCOCCOC(F)(F)F	hydrogenation of the C=C bond	-1.192	-0.813
COCCOC=COC(F)(F)F + C → CCOC=COC(F)(F)F + COC	exchange of groups with methane	0.204	0.128
COCCOC=COC(F)(F)F + Cl → COCCOCC(Cl)OC(F)(F)F	addition of hydrogen chloride to the C=C bond	-0.569	-0.094
COCCOC=COC(F)(F)F + ClCl → FC(F)(F)OC=COCCOCCl + Cl	chlorination of a saturated carbon	-1.365	-1.329
CC(C)C1CCN(C(F)(F)F)C1 + C → CC + CCC1CCN(C(F)(F)F)C1	exchange of groups with methane	0.191	0.137
CC(C)C1CCN(C(F)(F)F)C1 + ClCl → CC(CCl)C1CCN(C(F)(F)F)C1 + Cl	chlorination of a saturated carbon	-1.234	-1.200
CC(C)C1CCN(C(F)(F)F)C1 + C → CC1CCN(C(F)(F)F)C1 + CCC	exchange of groups with methane	0.216	0.110
CC(C)C1CCN(C(F)(F)F)C1 + ClCl → CC(C)C1CN(C(F)(F)F)CC1Cl + Cl	chlorination of a saturated carbon	-1.297	-1.263
CC(=O)CNS(=O)(=O)c1cccc(C(N)=O)c1 + O → CC(O)(O)CNS(=O)(=O)c1cccc(C(N)=O)c1	hydration of the carbonyl group	-0.310	0.191
CC(=O)CNS(=O)(=O)c1cccc(C(N)=O)c1 + [H][H] → CC(O)CNS(=O)(=O)c1cccc(C(N)=O)c1	hydrogenation of the C=O bond	-0.676	-0.273
CC(=O)CNS(=O)(=O)c1cccc(C(N)=O)c1 + ClCl → CC(=O)C(Cl)NS(=O)(=O)c1cccc(C(N)=O)c1 + Cl	chlorination of a saturated carbon	-1.210	-1.179
CC(=O)CNS(=O)(=O)c1cccc(C(N)=O)c1 + CN → CN=C(C)CNS(=O)(=O)c1cccc(C(N)=O)c1 + O	imine formation with methylamine	-0.121	-0.095
CN(C)CS(=O)(=O)NCc1ccccc1 + O[N+](=O)[O-] → CN(C)CS(=O)(=O)NCc1ccc([N+](=O)[O-])cc1 + O	nitration of the aromatic ring with nitric acid	-1.294	-1.220
CN(C)CS(=O)(=O)NCc1ccccc1 + O[N+](=O)[O-] → CN(C)CS(=O)(=O)NCc1ccccc1[N+](=O)[O-] + O	nitration of the aromatic ring with nitric acid	-1.225	-1.142
CN(C)CS(=O)(=O)NCc1ccccc1 + ClCl → CN(CCl)CS(=O)(=O)NCc1ccccc1 + Cl	chlorination of a saturated carbon	-1.407	-1.390
CN(C)CS(=O)(=O)NCc1ccccc1 + ClCl → CN(C)CS(=O)(=O)NCc1cccc(Cl)c1 + Cl	chlorination of the aromatic ring	-1.311	-1.260
Cc1ccc(CNC(=O)CN)cc1 + C → CNC(=O)CN + Cc1ccc(C)cc1	exchange of groups with methane	0.188	0.035
Cc1ccc(CNC(=O)CN)cc1 + O → Cc1ccc(CN)cc1 + NCC(=O)O	hydrolysis of the C(=O)-N bond	0.348	0.240
Cc1ccc(CNC(=O)CN)cc1 + ClCl → Cc1ccc(C(Cl)NC(=O)CN)cc1 + Cl	chlorination of a saturated carbon	-1.306	-1.286
Cc1ccc(CNC(=O)CN)cc1 + O[N+](=O)[O-] → Cc1ccc(CNC(=O)CN)c([N+](=O)[O-])c1 + O	nitration of the aromatic ring with nitric acid	-1.305	-1.210
NC1Cc2nsnc2C1 + ClCl → NC1Cc2nsnc2C1Cl + Cl	chlorination of a saturated carbon	-1.276	-1.240
NC1Cc2nsnc2C1 + ClCl → NC1(Cl)Cc2nsnc2C1 + Cl	chlorination of a saturated carbon	-1.534	-1.494
CP(C)CC(=O)ON=CC(F)(F)F + ClCl → CP(CCl)CC(=O)ON=CC(F)(F)F + Cl	chlorination of a saturated carbon	-1.114	-1.079
CP(C)CC(=O)ON=CC(F)(F)F + C → C=NOC(=O)CP(C)C + CC(F)(F)F	exchange of groups with methane	-0.207	-0.292
CP(C)CC(=O)ON=CC(F)(F)F + ClCl → CP(C)C(Cl)C(=O)ON=CC(F)(F)F + Cl	chlorination of a saturated carbon	-1.019	-1.004
CP(C)CC(=O)ON=CC(F)(F)F + [H][H] → CP(C)CC(=O)ONCC(F)(F)F	hydrogenation of the C=N bond	-1.112	-0.707
CC(=O)ON1CCN([N+](=O)[O-])CC1 + C → CC + O=CON1CCN([N+](=O)[O-])CC1	exchange of groups with methane	0.418	0.411
CC(=O)ON1CCN([N+](=O)[O-])CC1 + ClCl → O=C(CCl)ON1CCN([N+](=O)[O-])CC1 + Cl	chlorination of a saturated carbon	-1.004	-0.947
CC(=O)ON1CCN([N+](=O)[O-])CC1 + ClCl → CC(=O)ON1CCN([N+](=O)[O-])CC1Cl + Cl	chlorination of a saturated carbon	-1.357	-1.329